Bond strengths, calculated (isolated molecules, 298.15 K, some bonds left out, machine-learned potential, ±1.9 kJ/mol)

N#Cc1nccc(O)n1

bond: radicals formed; bond dissociation enthalpy (kJ/mol)
O-H: N#Cc1nccc([O])n1 + hydrogen atom ([H]); 444
C-H: N#Cc1n[c]cc(O)n1 + hydrogen atom ([H]); 457
C-H: N#Cc1nc[c]c(O)n1 + hydrogen atom ([H]); 488
C-O: N#Cc1n[c]ccn1 + hydroxyl radical ([OH]); 491
C-C: [C]#N + Oc1ccn[c]n1; 523

C=CC(C(C)=O)S(C)=O

C-S: C=C[CH]C(C)=O + C[S]=O; 149
C-S: C=CC([S]=O)C(C)=O + methyl radical ([CH3]); 235
C-C: C=C[CH]S(C)=O + acetyl radical (C[C]=O); 291
C-H: C=C[C](C(C)=O)S(C)=O + hydrogen atom ([H]); 367
C-C: C=CC([C]=O)S(C)=O + methyl radical ([CH3]); 369
C-C: vinyl radical ([CH]=C) + CC(=O)[CH]S(C)=O; 400
C-H: [CH2]C(=O)C(C=C)S(C)=O + hydrogen atom ([H]); 403
C-H: [CH2]S(=O)C(C=C)C(C)=O + hydrogen atom ([H]); 426
C-H: C=[C]C(C(C)=O)S(C)=O + hydrogen atom ([H]); 457
C-H: [CH]=CC(C(C)=O)S(C)=O + hydrogen atom ([H]); 466

ClN1C=CC=CC1

Cl-N: chlorine atom ([Cl]) + C1=CC[N]C=C1; 145
C-H: ClN1[C]=CC=CC1 + hydrogen atom ([H]); 457
C-H: ClN1C=C[C]=CC1 + hydrogen atom ([H]); 469
C-H: ClN1C=CC=[C]C1 + hydrogen atom ([H]); 470
C-H: ClN1C=[C]C=CC1 + hydrogen atom ([H]); 481

CN(C)C(C=O)CO

C-C: CN(C)[CH]C=O + [CH2]O; 262
C-N: C[N]C + O=C[CH]CO; 292
C-C: CN(C)[CH]CO + formyl radical ([CH]=O); 308
C-H: CN(C)[C](C=O)CO + hydrogen atom ([H]); 319
C-N: methyl radical ([CH3]) + C[N]C(C=O)CO; 324
C-H: CN(C)C([C]=O)CO + hydrogen atom ([H]); 365
C-H: CN(C)C([CH]O)C=O + hydrogen atom ([H]); 385
C-H: [CH2]N(C)C(C=O)CO + hydrogen atom ([H]); 386
C-O: [CH2]C(C=O)N(C)C + hydroxyl radical ([OH]); 398
O-H: CN(C)C(C=O)C[O] + hydrogen atom ([H]); 441

Fc1cc(Cl)ccn1

C-Cl: Fc1c[c]ccn1 + chlorine atom ([Cl]); 402
C-H: Fc1cc(Cl)c[c]n1 + hydrogen atom ([H]); 456
C-H: Fc1cc(Cl)[c]cn1 + hydrogen atom ([H]); 487
C-H: Fc1[c]c(Cl)ccn1 + hydrogen atom ([H]); 489
C-F: fluorine atom ([F]) + Clc1c[c]ncc1; 527

C=CCC(CF)=NO

N-O: C=CCC(=[N])CF + hydroxyl radical ([OH]); 263
C-H: C=C[CH]C(CF)=NO + hydrogen atom ([H]); 337
C-C: allyl radical ([CH2]C=C) + ON=[C]CF; 353
O-H: C=CCC(CF)=N[O] + hydrogen atom ([H]); 356
C-C: vinyl radical ([CH]=C) + [CH2]C(CF)=NO; 365
C-H: C=CCC([CH]F)=NO + hydrogen atom ([H]); 367
C-C: C=CC[C]=NO + [CH2]F; 408
C-F: [CH2]C(CC=C)=NO + fluorine atom ([F]); 411
C-H: C=[C]CC(CF)=NO + hydrogen atom ([H]); 454
C-H: [CH]=CCC(CF)=NO + hydrogen atom ([H]); 466